Computed forces (±0.2 kcal/mol/Å), one bond to hydrogen stretched or pressed. Atoms in the order of the SMILES, hydrogens last

molecule	bond	relaxed length (Å)	length (Å)	force on H, away from its neighbour (kcal/mol/Å)	energy above the relaxed shape (kcal/mol)
CO[C@H]1C[C@H]1SC	C3–H11	1.086	0.955	148.5	8.5